Bond lengths and angles (calculated, gas phase, atoms numbered as in the SMILES, hydrogens last):

CP(C)c1nccc(CO)n1:

bond: length (Å)
C1-P2: 1.831
P2-C3: 1.834
P2-C4: 1.832
C4:N5: 1.334
N5:C6: 1.338
C6:C7: 1.381
C7:C8: 1.392
C8-C9: 1.508
C9-O10: 1.401
C8:N11: 1.329
N11:C4: 1.345

angle: value (degrees)
C1-P2-C3: 100.7
C1-P2-C4: 99.6
C3-P2-C4: 99.6
P2-C4-N5: 117.7
P2-C4-N11: 116.9
N5-C4-N11: 125.3
C4-N5-C6: 116.3
N5-C6-C7: 122.7
C6-C7-C8: 116.6
C7-C8-C9: 122.3
C7-C8-N11: 121.4
C9-C8-N11: 116.3
C8-C9-O10: 112.3
C8-N11-C4: 117.6

OCCC/C=C/C1CC1:

bond: length (Å)
O1-C2: 1.419
C2-C3: 1.520
C3-C4: 1.532
C4-C5: 1.499
C5=C6: 1.336
C6-C7: 1.482
C7-C8: 1.510
C8-C9: 1.504
C9-C7: 1.499

angle: value (degrees)
O1-C2-C3: 113.4
C2-C3-C4: 113.8
C3-C4-C5: 113.9
C4-C5-C6: 124.6
C5-C6-C7: 125.5
C6-C7-C8: 119.6
C6-C7-C9: 121.5
C8-C7-C9: 60.0
C7-C8-C9: 59.7
C8-C9-C7: 60.4